Bond lengths and angles of CS(=O)(=O)c1nc(S)n[nH]1 (computed, isolated molecules, atoms numbered as in the SMILES, hydrogens last)

bond    length (Å)
C1-S2   1.758
S2=O3   1.425
S2=O4   1.433
S2-C5   1.764
C5:N6   1.318
N6:C7   1.362
C7-S8   1.745
C7:N9   1.328
N9:N10  1.347
N10:C5  1.337

angle      value (degrees)
C1-S2-O3   108.7
C1-S2-O4   109.9
C1-S2-C5   102.3
O3-S2-O4   121.0
O3-S2-C5   109.1
O4-S2-C5   104.2
S2-C5-N6   127.8
S2-C5-N10  121.1
N6-C5-N10  111.1
C5-N6-C7   101.8
N6-C7-S8   124.0
N6-C7-N9   115.2
S8-C7-N9   120.8
C7-N9-N10  102.0